# Bonds broken and formed (calculated, isolated molecules, 298.15 K, bond dissociation enthalpies in kJ/mol, ±2 kJ/mol)

CC(C)(C)C1CCOC1=O + F → CC(C)(C)C1CC(F)OC1=O + [H][H]; broken C-H in CC(C)(C)C1CCOC1=O 406, F-H in F 570; formed C-F in CC(C)(C)C1CC(F)OC1=O 493, H-H in [H][H] 435; ΔH 976 - 928 = 48 kJ/mol

CC(C)C1C(=O)OCC1F + S → CS + CCC1C(=O)OCC1F; broken C-C in CC(C)C1C(=O)OCC1F 369, S-H in S 380; formed C-S in CS 311, C-H in CCC1C(=O)OCC1F 415; ΔH 749 - 726 = 23 kJ/mol

CC1C(=O)OCC1c1ccc([N+](=O)[O-])cc1 + Br → CC1C(=O)OCC1Br + O=[N+]([O-])c1ccccc1; broken C-C in CC1C(=O)OCC1c1ccc([N+](=O)[O-])cc1 429, Br-H in Br 365; formed C-Br in CC1C(=O)OCC1Br 290, C-H in O=[N+]([O-])c1ccccc1 474; ΔH 794 - 764 = 30 kJ/mol

CC1CCOC1=O + ClCl → Cl + O=C1OCCC1CCl; broken H-C in CC1CCOC1=O 428, Cl-Cl in ClCl 242; formed H-Cl in Cl 431, C-Cl in O=C1OCCC1CCl 355; ΔH 670 - 786 = -116 kJ/mol

CCC1COC(=O)C1N + OO → CCO + NC1C(=O)OCC1O; broken C-C in CCC1COC(=O)C1N 374, O-O in OO 210; formed C-O in CCO 393, C-O in NC1C(=O)OCC1O 413; ΔH 584 - 806 = -222 kJ/mol